Calculated acidities (isolated molecules, 298.15 K, ±0.5 kcal/mol)

**COC(=S)CC(N)=O**

ion formed	atom	deprotonation enthalpy (kcal/mol)
COC(=S)[CH-]C(N)=O	C	333.6
COC(=S)CC([NH-])=O	N	355.0

**COC(=S)CCCO**

ion formed	atom	deprotonation enthalpy (kcal/mol)
COC(=S)CCC[O-]	O	368.0

**COC(=S)COC(C)=O**

ion formed	atom	deprotonation enthalpy (kcal/mol)
[CH2-]C(=O)OCC(=S)OC	C	365.7

**COC(=S)CS**

ion formed	atom	deprotonation enthalpy (kcal/mol)
COC(=S)C[S-]	S	345.3

**COCC(=S)C(=O)O**

ion formed	atom	deprotonation enthalpy (kcal/mol)
COCC(=S)C(=O)[O-]	O	330.8

**COCC(=S)CC#N**

ion formed	atom	deprotonation enthalpy (kcal/mol)
COCC(=S)[CH-]C#N	C	322.9